Calculated bond strengths (gas phase, 298.15 K, ±2 kJ/mol)

CC(=O)Nc1cc[nH]n1

bond: radicals formed; bond dissociation enthalpy (kJ/mol)
C-N: acetyl radical (C[C]=O) + [NH]c1cc[nH]n1; 354.0
C-C: methyl radical ([CH3]) + O=[C]Nc1cc[nH]n1; 371.4
C-H: [CH2]C(=O)Nc1cc[nH]n1 + hydrogen atom ([H]); 409.9
N-H: CC(=O)NC1=N[N]C=C1 + hydrogen atom ([H]); 411.7
N-H: CC(=O)[N]c1cc[nH]n1 + hydrogen atom ([H]); 414.4
C-N: CC([NH])=O + [c]1cc[nH]n1; 487.6
C-H: CC(=O)Nc1c[c][nH]n1 + hydrogen atom ([H]); 500.1
C-H: CC(=O)Nc1[c]c[nH]n1 + hydrogen atom ([H]); 510.4

CC(=O)Nc1ccn[nH]1

C-N: acetyl radical (C[C]=O) + [NH]c1ccn[nH]1; 334.8
N-H: CC(=O)[N]c1ccn[nH]1 + hydrogen atom ([H]); 379.2
C-C: methyl radical ([CH3]) + O=[C]Nc1ccn[nH]1; 380.6
N-H: CC(=O)NC1=CC=N[N]1 + hydrogen atom ([H]); 409.2
C-H: [CH2]C(=O)Nc1ccn[nH]1 + hydrogen atom ([H]); 409.3
C-H: CC(=O)Nc1c[c]n[nH]1 + hydrogen atom ([H]); 490.0
C-N: CC([NH])=O + [c]1ccn[nH]1; 494.3
C-H: CC(=O)Nc1[c]cn[nH]1 + hydrogen atom ([H]); 505.0

CC(=O)Oc1cc(C(C)(C)C)n[nH]1

C-O: acetyl radical (C[C]=O) + CC(C)(C)c1cc([O])[nH]n1; 271.2
C-C: C[C](C)c1cc(OC(C)=O)[nH]n1 + methyl radical ([CH3]); 323.7
C-C: methyl radical ([CH3]) + CC(C)(C)c1cc(O[C]=O)[nH]n1; 401.6
C-H: [CH2]C(=O)Oc1cc(C(C)(C)C)n[nH]1 + hydrogen atom ([H]); 410.2
N-H: CC(=O)OC1=CC(C(C)(C)C)=N[N]1 + hydrogen atom ([H]); 414.5
C-H: [CH2]C(C)(C)c1cc(OC(C)=O)[nH]n1 + hydrogen atom ([H]); 428.2
C-O: CC([O])=O + CC(C)(C)c1c[c][nH]n1; 440.0
C-C: CC(=O)Oc1c[c]n[nH]1 + tert-butyl radical (C[C](C)C); 441.7
C-H: CC(=O)Oc1[c]c(C(C)(C)C)n[nH]1 + hydrogen atom ([H]); 505.6

CC(=O)Oc1cc(C(N)=O)[nH]n1

C-O: acetyl radical (C[C]=O) + NC(=O)c1cc([O])n[nH]1; 315.9
C-C: methyl radical ([CH3]) + NC(=O)c1cc(O[C]=O)n[nH]1; 398.1
C-H: [CH2]C(=O)Oc1cc(C(N)=O)[nH]n1 + hydrogen atom ([H]); 411.2
C-N: CC(=O)Oc1cc([C]=O)[nH]n1 + amino radical ([NH2]); 426.0
N-H: CC(=O)OC1=N[N]C(C(N)=O)=C1 + hydrogen atom ([H]); 429.8
C-O: CC([O])=O + NC(=O)c1c[c]n[nH]1; 438.8
C-C: CC(=O)Oc1c[c][nH]n1 + N[C]=O; 460.2
N-H: CC(=O)Oc1cc(C([NH])=O)[nH]n1 + hydrogen atom ([H]); 473.2
C-H: CC(=O)Oc1[c]c(C(N)=O)[nH]n1 + hydrogen atom ([H]); 503.7

CC(=O)Oc1cc(Cc2ccccc2)n[nH]1

C-O: acetyl radical (C[C]=O) + [O]c1cc(Cc2ccccc2)n[nH]1; 277.3
C-H: CC(=O)Oc1cc([CH]c2ccccc2)n[nH]1 + hydrogen atom ([H]); 349.0
C-C: [CH2]c1cc(OC(C)=O)[nH]n1 + phenyl radical ([c]1ccccc1); 389.7
C-C: methyl radical ([CH3]) + O=[C]Oc1cc(Cc2ccccc2)n[nH]1; 402.7
C-C: CC(=O)Oc1c[c]n[nH]1 + benzyl radical ([CH2]c1ccccc1); 405.1
C-H: [CH2]C(=O)Oc1cc(Cc2ccccc2)n[nH]1 + hydrogen atom ([H]); 410.4
N-H: CC(=O)OC1=CC(Cc2ccccc2)=N[N]1 + hydrogen atom ([H]); 420.6
C-O: CC([O])=O + [c]1cc(Cc2ccccc2)n[nH]1; 441.0
C-H: CC(=O)Oc1cc(Cc2c[c]ccc2)n[nH]1 + hydrogen atom ([H]); 470.4
C-H: CC(=O)Oc1cc(Cc2[c]cccc2)n[nH]1 + hydrogen atom ([H]); 470.9
C-H: CC(=O)Oc1cc(Cc2cc[c]cc2)n[nH]1 + hydrogen atom ([H]); 472.0
C-H: CC(=O)Oc1[c]c(Cc2ccccc2)n[nH]1 + hydrogen atom ([H]); 508.5

CC(=O)Oc1cc(F)n[nH]1

C-O: acetyl radical (C[C]=O) + [O]c1cc(F)n[nH]1; 278.9
C-C: methyl radical ([CH3]) + O=[C]Oc1cc(F)n[nH]1; 405.6
C-H: [CH2]C(=O)Oc1cc(F)n[nH]1 + hydrogen atom ([H]); 411.0
N-H: CC(=O)OC1=CC(F)=N[N]1 + hydrogen atom ([H]); 419.5
C-O: CC([O])=O + Fc1c[c][nH]n1; 442.0
C-H: CC(=O)Oc1[c]c(F)n[nH]1 + hydrogen atom ([H]); 515.1
C-F: CC(=O)Oc1c[c]n[nH]1 + fluorine atom ([F]); 541.6